Reaction enthalpies from bond strengths, computed (isolated molecules, 298.15 K, bond dissociation enthalpies in kcal/mol, machine-learned potential, ±0.6 kcal/mol)

C=CC(=C)c1ccc(C(F)(F)F)cc1 + ClCl -> C=CCl + C=C(Cl)c1ccc(C(F)(F)F)cc1: ΔH -17.6 kcal/mol
  broken: C-C in C=CC(=C)c1ccc(C(F)(F)F)cc1 105.8, Cl-Cl in ClCl 57.8
  formed: C-Cl in C=CCl 94.6, C-Cl in C=C(Cl)c1ccc(C(F)(F)F)cc1 86.6

C=CC=CC(=C)c1ccc([N+](=O)[O-])cc1 + OO -> C=CO + C=C(C=CO)c1ccc([N+](=O)[O-])cc1: ΔH -52.6 kcal/mol
  broken: C-C in C=CC=CC(=C)c1ccc([N+](=O)[O-])cc1 116.7, O-O in OO 50.1
  formed: C-O in C=CO 109.7, C-O in C=C(C=CO)c1ccc([N+](=O)[O-])cc1 109.7